# Calculated enthalpies of homolysis (isolated molecules, 298.15 K, some bonds left out, ±0.5 kcal/mol)

## CS(=O)CNC(=O)CN

| bond | radicals formed | enthalpy of homolysis (kcal/mol) |
| --- | --- | --- |
| C-S | methyl radical ([CH3]) + NCC(=O)NC[S]=O | 56.6 |
| C-S | C[S]=O + [CH2]NC(=O)CN | 48.6 |
| C-N | [CH2]S(C)=O + [NH]C(=O)CN | 98.9 |
| C-N | CS(=O)C[NH] + NC[C]=O | 97.9 |
| C-C | CS(=O)CN[C]=O + [CH2]N | 83.8 |
| C-N | [CH2]C(=O)NCS(C)=O + amino radical ([NH2]) | 83.8 |
| C-H | [CH2]S(=O)CNC(=O)CN + hydrogen atom ([H]) | 101.3 |
| C-H | CS(=O)[CH]NC(=O)CN + hydrogen atom ([H]) | 93.0 |
| C-H | CS(=O)CNC(=O)[CH]N + hydrogen atom ([H]) | 85.4 |
| N-H | CS(=O)CNC(=O)C[NH] + hydrogen atom ([H]) | 100.4 |

## CSCC(=O)NCC(=O)O

| bond | radicals formed | enthalpy of homolysis (kcal/mol) |
| --- | --- | --- |
| C-S | methyl radical ([CH3]) + O=C(O)CNC(=O)C[S] | 75.4 |
| C-S | C[S] + [CH2]C(=O)NCC(=O)O | 71.2 |
| C-C | [CH2]SC + O=[C]NCC(=O)O | 82.7 |
| C-N | CSC[C]=O + [NH]CC(=O)O | 99.1 |
| C-N | CSCC([NH])=O + [CH2]C(=O)O | 93.9 |
| C-C | [CH2]NC(=O)CSC + O=[C]O | 86.2 |
| C-O | CSCC(=O)NC[C]=O + hydroxyl radical ([OH]) | 109.8 |
| C-H | [CH2]SCC(=O)NCC(=O)O + hydrogen atom ([H]) | 95.7 |
| C-H | CS[CH]C(=O)NCC(=O)O + hydrogen atom ([H]) | 89.7 |
| N-H | CSCC(=O)[N]CC(=O)O + hydrogen atom ([H]) | 111.2 |
| C-H | CSCC(=O)N[CH]C(=O)O + hydrogen atom ([H]) | 84.6 |
| O-H | CSCC(=O)NCC([O])=O + hydrogen atom ([H]) | 110.8 |

## CSCC(=O)NCC(C)(C)C

| bond | radicals formed | enthalpy of homolysis (kcal/mol) |
| --- | --- | --- |
| C-S | methyl radical ([CH3]) + CC(C)(C)CNC(=O)C[S] | 74.7 |
| C-S | C[S] + [CH2]C(=O)NCC(C)(C)C | 71.6 |
| C-C | [CH2]SC + CC(C)(C)CN[C]=O | 81.9 |
| C-N | CSC[C]=O + CC(C)(C)C[NH] | 99.0 |
| C-N | CSCC([NH])=O + [CH2]C(C)(C)C | 99.4 |
| C-C | [CH2]NC(=O)CSC + tert-butyl radical (C[C](C)C) | 81.7 |
| C-C | CSCC(=O)NC[C](C)C + methyl radical ([CH3]) | 88.7 |
| C-H | [CH2]SCC(=O)NCC(C)(C)C + hydrogen atom ([H]) | 94.6 |
| C-H | CS[CH]C(=O)NCC(C)(C)C + hydrogen atom ([H]) | 89.9 |
| N-H | CSCC(=O)[N]CC(C)(C)C + hydrogen atom ([H]) | 108.4 |
| C-H | CSCC(=O)N[CH]C(C)(C)C + hydrogen atom ([H]) | 94.4 |
| C-H | [CH2]C(C)(C)CNC(=O)CSC + hydrogen atom ([H]) | 102.7 |

## CSCC(=O)NCC(F)(F)F

| bond | radicals formed | enthalpy of homolysis (kcal/mol) |
| --- | --- | --- |
| C-S | methyl radical ([CH3]) + O=C(C[S])NCC(F)(F)F | 75.3 |
| C-S | C[S] + [CH2]C(=O)NCC(F)(F)F | 71.6 |
| C-C | [CH2]SC + O=[C]NCC(F)(F)F | 83.3 |
| C-N | CSC[C]=O + [NH]CC(F)(F)F | 99.6 |
| C-N | CSCC([NH])=O + [CH2]C(F)(F)F | 99.0 |
| C-C | [CH2]NC(=O)CSC + F[C](F)F | 93.0 |
| C-F | CSCC(=O)NC[C](F)F + fluorine atom ([F]) | 127.9 |
| C-H | [CH2]SCC(=O)NCC(F)(F)F + hydrogen atom ([H]) | 95.4 |
| C-H | CS[CH]C(=O)NCC(F)(F)F + hydrogen atom ([H]) | 89.8 |
| N-H | CSCC(=O)[N]CC(F)(F)F + hydrogen atom ([H]) | 110.5 |
| C-H | CSCC(=O)N[CH]C(F)(F)F + hydrogen atom ([H]) | 95.0 |

## CSCC(=O)NCC(N)=O

| bond | radicals formed | enthalpy of homolysis (kcal/mol) |
| --- | --- | --- |
| C-S | methyl radical ([CH3]) + NC(=O)CNC(=O)C[S] | 74.7 |
| C-S | C[S] + [CH2]C(=O)NCC(N)=O | 70.7 |
| C-C | [CH2]SC + NC(=O)CN[C]=O | 82.6 |
| C-N | CSC[C]=O + [NH]CC(N)=O | 97.9 |
| C-N | CSCC([NH])=O + [CH2]C(N)=O | 95.7 |
| C-C | [CH2]NC(=O)CSC + N[C]=O | 82.1 |
| C-N | CSCC(=O)NC[C]=O + amino radical ([NH2]) | 100.4 |
| C-H | [CH2]SCC(=O)NCC(N)=O + hydrogen atom ([H]) | 95.0 |
| C-H | CS[CH]C(=O)NCC(N)=O + hydrogen atom ([H]) | 88.7 |
| N-H | CSCC(=O)[N]CC(N)=O + hydrogen atom ([H]) | 110.0 |
| C-H | CSCC(=O)N[CH]C(N)=O + hydrogen atom ([H]) | 85.5 |
| N-H | CSCC(=O)NCC([NH])=O + hydrogen atom ([H]) | 113.0 |

## CSCC(=O)NCCN

| bond | radicals formed | enthalpy of homolysis (kcal/mol) |
| --- | --- | --- |
| C-S | methyl radical ([CH3]) + NCCNC(=O)C[S] | 74.3 |
| C-S | C[S] + [CH2]C(=O)NCCN | 70.6 |
| C-C | [CH2]SC + NCCN[C]=O | 80.8 |
| C-N | CSC[C]=O + [NH]CCN | 98.6 |
| C-N | CSCC([NH])=O + [CH2]CN | 99.1 |
| C-C | [CH2]NC(=O)CSC + [CH2]N | 77.1 |
| C-N | [CH2]CNC(=O)CSC + amino radical ([NH2]) | 87.5 |
| C-H | [CH2]SCC(=O)NCCN + hydrogen atom ([H]) | 94.6 |
| C-H | CS[CH]C(=O)NCCN + hydrogen atom ([H]) | 89.1 |
| N-H | CSCC(=O)[N]CCN + hydrogen atom ([H]) | 108.2 |
| C-H | CSCC(=O)N[CH]CN + hydrogen atom ([H]) | 92.2 |
| C-H | CSCC(=O)NC[CH]N + hydrogen atom ([H]) | 91.0 |
| N-H | CSCC(=O)NCC[NH] + hydrogen atom ([H]) | 99.0 |

## CSCC(=O)NCCc1ccccc1

| bond | radicals formed | enthalpy of homolysis (kcal/mol) |
| --- | --- | --- |
| C-S | methyl radical ([CH3]) + O=C(C[S])NCCc1ccccc1 | 75.2 |
| C-S | C[S] + [CH2]C(=O)NCCc1ccccc1 | 71.6 |
| C-C | [CH2]SC + O=[C]NCCc1ccccc1 | 82.5 |
| C-N | CSC[C]=O + [NH]CCc1ccccc1 | 100.4 |
| C-N | CSCC([NH])=O + [CH2]Cc1ccccc1 | 100.1 |
| C-C | [CH2]NC(=O)CSC + benzyl radical ([CH2]c1ccccc1) | 73.0 |
| C-C | [CH2]CNC(=O)CSC + phenyl radical ([c]1ccccc1) | 105.3 |
| C-H | [CH2]SCC(=O)NCCc1ccccc1 + hydrogen atom ([H]) | 95.3 |
| C-H | CS[CH]C(=O)NCCc1ccccc1 + hydrogen atom ([H]) | 90.8 |
| N-H | CSCC(=O)[N]CCc1ccccc1 + hydrogen atom ([H]) | 110.3 |
| C-H | CSCC(=O)N[CH]Cc1ccccc1 + hydrogen atom ([H]) | 94.0 |
| C-H | CSCC(=O)NC[CH]c1ccccc1 + hydrogen atom ([H]) | 88.9 |
| C-H | CSCC(=O)NCCc1[c]cccc1 + hydrogen atom ([H]) | 111.9 |
| C-H | CSCC(=O)NCCc1c[c]ccc1 + hydrogen atom ([H]) | 112.7 |
| C-H | CSCC(=O)NCCc1cc[c]cc1 + hydrogen atom ([H]) | 112.9 |

## CSCC(=O)NCCl

| bond | radicals formed | enthalpy of homolysis (kcal/mol) |
| --- | --- | --- |
| C-S | methyl radical ([CH3]) + O=C(C[S])NCCl | 75.6 |
| C-S | C[S] + [CH2]C(=O)NCCl | 73.1 |
| C-C | [CH2]SC + O=[C]NCCl | 83.5 |
| C-N | CSC[C]=O + [NH]CCl | 98.5 |
| C-N | CSCC([NH])=O + [CH2]Cl | 96.9 |
| C-Cl | [CH2]NC(=O)CSC + chlorine atom ([Cl]) | 78.6 |
| C-H | [CH2]SCC(=O)NCCl + hydrogen atom ([H]) | 95.6 |
| C-H | CS[CH]C(=O)NCCl + hydrogen atom ([H]) | 90.4 |
| N-H | CSCC(=O)[N]CCl + hydrogen atom ([H]) | 111.2 |
| C-H | CSCC(=O)N[CH]Cl + hydrogen atom ([H]) | 95.3 |